Bond lengths and angles (computed, gas phase, atoms numbered as in the SMILES, hydrogens last)

**CC(=O)[C@H]1CC[C@H](C(F)(F)F)C1=O**

bond,length (Å)
C1-C2,1.501
C2=O3,1.209
C2-C4,1.532
C4-C5,1.524
C5-C6,1.537
C6-C7,1.530
C7-C8,1.512
C8-F9,1.338
C8-F10,1.330
C8-F11,1.344
C7-C12,1.537
C12=O13,1.202
C12-C4,1.533

angle,value (degrees)
C1-C2-O3,123.2
C1-C2-C4,116.0
O3-C2-C4,120.8
C2-C4-C5,113.0
C2-C4-C12,107.1
C5-C4-C12,104.9
C4-C5-C6,104.8
C5-C6-C7,105.4
C6-C7-C8,112.8
C6-C7-C12,104.4
C8-C7-C12,110.2
C7-C8-F9,111.1
C7-C8-F10,112.1
C7-C8-F11,111.6

**CC(=O)[C@H]1CC[C@@H](C(F)(F)F)C1=O**

bond,length (Å)
C1-C2,1.501
C2=O3,1.209
C2-C4,1.534
C4-C5,1.524
C5-C6,1.533
C6-C7,1.527
C7-C8,1.507
C8-F9,1.331
C8-F10,1.338
C8-F11,1.341
C7-C12,1.534
C12=O13,1.202
C12-C4,1.533

angle,value (degrees)
C1-C2-O3,123.3
C1-C2-C4,115.9
O3-C2-C4,120.8
C2-C4-C5,112.9
C2-C4-C12,108.2
C5-C4-C12,104.5
C4-C5-C6,104.4
C5-C6-C7,103.6
C6-C7-C8,114.5
C6-C7-C12,104.3
C8-C7-C12,112.8
C7-C8-F9,112.3
C7-C8-F10,111.5
C7-C8-F11,110.6

**CC(=O)N/C=C\CC=O**

bond,length (Å)
C1-C2,1.506
C2=O3,1.213
C2-N4,1.378
N4-C5,1.387
C5=C6,1.340
C6-C7,1.510
C7-C8,1.505
C8=O9,1.212

angle,value (degrees)
C1-C2-O3,123.2
C1-C2-N4,114.4
O3-C2-N4,122.3
C2-N4-C5,121.7
N4-C5-C6,124.1
C5-C6-C7,122.8
C6-C7-C8,108.1
C7-C8-O9,123.0

**C[S@](=O)CC(=O)C(=O)Cc1ccncc1**

bond,length (Å)
C1-S2,1.793
S2=O3,1.489
S2-C4,1.828
C4-C5,1.506
C5=O6,1.210
C5-C7,1.530
C7=O8,1.207
C7-C9,1.509
C9-C10,1.498
C10:C11,1.393
C11:C12,1.388
C12:N13,1.337
N13:C14,1.333
C14:C15,1.391
C15:C10,1.388

angle,value (degrees)
C1-S2-O3,106.3
C1-S2-C4,97.0
O3-S2-C4,105.1
S2-C4-C5,105.7
C4-C5-O6,123.6
C4-C5-C7,115.2
O6-C5-C7,121.2
C5-C7-O8,118.6
C5-C7-C9,115.9
O8-C7-C9,125.5
C7-C9-C10,112.4
C9-C10-C11,120.2
C9-C10-C15,122.1
C11-C10-C15,117.7